**Computed bond strengths (gas phase, 298.15 K, machine-learned potential, ±0.4 kcal/mol)**

**CC(C)C1NCCS1**

{"bond": "C-C", "radicals_formed": "C[CH]C (isopropyl radical) + [CH]1NCCS1", "bond_dissociation_enthalpy_kcal_per_mol": 80.9}
{"bond": "C-C", "radicals_formed": "[CH3] (methyl radical) + C[CH]C1NCCS1", "bond_dissociation_enthalpy_kcal_per_mol": 87.9}
{"bond": "C-H", "radicals_formed": "CC(C)[C]1NCCS1 + [H] (hydrogen atom)", "bond_dissociation_enthalpy_kcal_per_mol": 90.5}
{"bond": "C-H", "radicals_formed": "CC(C)C1NC[CH]S1 + [H] (hydrogen atom)", "bond_dissociation_enthalpy_kcal_per_mol": 91.5}
{"bond": "N-H", "radicals_formed": "CC(C)C1[N]CCS1 + [H] (hydrogen atom)", "bond_dissociation_enthalpy_kcal_per_mol": 94.4}
{"bond": "C-H", "radicals_formed": "CC(C)C1N[CH]CS1 + [H] (hydrogen atom)", "bond_dissociation_enthalpy_kcal_per_mol": 94.5}
{"bond": "C-H", "radicals_formed": "C[C](C)C1NCCS1 + [H] (hydrogen atom)", "bond_dissociation_enthalpy_kcal_per_mol": 96.2}
{"bond": "C-H", "radicals_formed": "[CH2]C(C)C1NCCS1 + [H] (hydrogen atom)", "bond_dissociation_enthalpy_kcal_per_mol": 101.6}

**Nc1nncs1**

{"bond": "N-H", "radicals_formed": "[NH]c1nncs1 + [H] (hydrogen atom)", "bond_dissociation_enthalpy_kcal_per_mol": 91.5}
{"bond": "C-N", "radicals_formed": "[NH2] (amino radical) + [c]1nncs1", "bond_dissociation_enthalpy_kcal_per_mol": 107.7}
{"bond": "C-H", "radicals_formed": "Nc1nn[c]s1 + [H] (hydrogen atom)", "bond_dissociation_enthalpy_kcal_per_mol": 113.2}

**N#CCC=NCBr**

{"bond": "C-Br", "radicals_formed": "[CH2]N=CCC#N + [Br] (bromine atom)", "bond_dissociation_enthalpy_kcal_per_mol": 57.1}
{"bond": "C-N", "radicals_formed": "[N]=CCC#N + [CH2]Br", "bond_dissociation_enthalpy_kcal_per_mol": 75.0}
{"bond": "C-C", "radicals_formed": "[CH2]C#N + [CH]=NCBr", "bond_dissociation_enthalpy_kcal_per_mol": 82.7}
{"bond": "C-H", "radicals_formed": "N#C[CH]C=NCBr + [H] (hydrogen atom)", "bond_dissociation_enthalpy_kcal_per_mol": 84.5}
{"bond": "C-H", "radicals_formed": "N#CCC=N[CH]Br + [H] (hydrogen atom)", "bond_dissociation_enthalpy_kcal_per_mol": 86.6}
{"bond": "C-H", "radicals_formed": "N#CC[C]=NCBr + [H] (hydrogen atom)", "bond_dissociation_enthalpy_kcal_per_mol": 99.8}
{"bond": "C-C", "radicals_formed": "[C]#N + [CH2]C=NCBr", "bond_dissociation_enthalpy_kcal_per_mol": 106.5}

**C1CC(C2=NCCO2)C1**

{"bond": "C-H", "radicals_formed": "[CH]1COC(C2CCC2)=N1 + [H] (hydrogen atom)", "bond_dissociation_enthalpy_kcal_per_mol": 87.1}
{"bond": "C-H", "radicals_formed": "C1C[C](C2=NCCO2)C1 + [H] (hydrogen atom)", "bond_dissociation_enthalpy_kcal_per_mol": 90.9}
{"bond": "C-H", "radicals_formed": "[CH]1CN=C(C2CCC2)O1 + [H] (hydrogen atom)", "bond_dissociation_enthalpy_kcal_per_mol": 95.1}
{"bond": "C-H", "radicals_formed": "[CH]1CC(C2=NCCO2)C1 + [H] (hydrogen atom)", "bond_dissociation_enthalpy_kcal_per_mol": 100.1}
{"bond": "C-H", "radicals_formed": "[CH]1CCC1C1=NCCO1 + [H] (hydrogen atom)", "bond_dissociation_enthalpy_kcal_per_mol": 101.2}
{"bond": "C-C", "radicals_formed": "[CH]1CCC1 + [C]1=NCCO1", "bond_dissociation_enthalpy_kcal_per_mol": 109.5}